# Calculated bonds broken and formed (isolated molecules, 298.15 K, bond dissociation enthalpies in kcal/mol, machine-learned potential, ±0.5 kcal/mol)

CSC1CCC(C(C)C)C1 + O → CC(C)C1CCC(O)C1 + CS; broken C-S in CSC1CCC(C(C)C)C1 69.9, O-H in O 118.6; formed C-O in CC(C)C1CCC(O)C1 93.0, S-H in CS 86.1; ΔH 188.5 - 179.1 = 9.4 kcal/mol